Calculated bonds broken and formed (isolated molecules, 298.15 K, bond dissociation enthalpies in kJ/mol, from a machine-learned potential, ±2 kJ/mol)

OCC1C2CCCC12 + C -> CC1C2CCCC12 + CO: ΔH 26.3 kJ/mol
  broken: C-C in OCC1C2CCCC12 395.8, C-H in C 438.0
  formed: C-C in CC1C2CCCC12 405.9, C-H in CO 401.6